## Reaction energies (computed, gas phase, 298.15 K, machine-learned potential, ±0.7 kcal/mol)

reaction                                                                                    type                                             heat of reaction (kcal/mol)  Gibbs energy of reaction (kcal/mol)
C=C(C)CC(=O)OC(C)C + O -> C=C(C)CC(=O)O + CC(C)O                                            hydrolysis of the C(=O)-O bond                   4.4                          2.7
C=C(C)CC(=O)OC(C)C + [H][H] -> CC(C)CC(=O)OC(C)C                                            hydrogenation of the C=C bond                    -29.5                        -20.7
C=C(C)CC(=O)OC(C)C + O -> CC(C)OC(=O)CC(C)(C)O                                              addition of water to the C=C bond                -16.1                        -3.9
C=C(C)CC(=O)OC(C)C + BrBr -> CC(C)OC(=O)CC(C)(Br)CBr                                        addition of bromine to the C=C bond              -29.7                        -17.1
C=C(C)CC(=O)OC(C)CC1CCC1 + O -> CC(CC1CCC1)OC(=O)CC(C)(C)O                                  addition of water to the C=C bond                -16.1                        -3.8
C=C(C)CC(=O)OC(C)CC1CCC1 + C -> C=C(C)CC(=O)OCC + CCC1CCC1                                  exchange of groups with methane                  7.1                          4.3
C=C(C)CC(=O)OC(C)CC1CCC1 + [H][H] -> C=C(C)CC(=O)OC(C)CC(C)CC                               opening of the four-membered ring with hydrogen  -34.4                        -26.9
C=C(C)CC(=O)OC(C)CC1CCC1 + C=CC=C -> CC(CC1CCC1)OC(=O)CC1(C)CC=CCC1                         Diels-Alder reaction with 1,3-butadiene          -38.4                        -22.3
C=C(C)CC(=O)OC(C)Cc1ccc(Cl)cc1 + Cl -> CC(CCl)CC(=O)OC(C)Cc1ccc(Cl)cc1                      addition of hydrogen chloride to the C=C bond    -14.3                        -2.9
C=C(C)CC(=O)OC(C)Cc1ccc(Cl)cc1 + Cl -> CC(Cc1ccc(Cl)cc1)OC(=O)CC(C)(C)Cl                    addition of hydrogen chloride to the C=C bond    -16.7                        -4.9
C=C(C)CC(=O)OC(C)Cc1ccc(Cl)cc1 + O -> CC(Cc1ccc(Cl)cc1)OC(=O)CC(C)(C)O                      addition of water to the C=C bond                -15.1                        -2.8
C=C(C)CC(=O)OC(C)Cc1ccc(Cl)cc1 + [H][H] -> CC(C)CC(=O)OC(C)Cc1ccc(Cl)cc1                    hydrogenation of the C=C bond                    -29.4                        -20.5
C=C(C)CC(C)OC(=O)CC(F)F + Br -> CC(CC(C)(C)Br)OC(=O)CC(F)F                                  addition of hydrogen bromide to the C=C bond     -17.8                        -6.3
C=C(C)CC(C)OC(=O)CC(F)F + Br -> CC(CBr)CC(C)OC(=O)CC(F)F                                    addition of hydrogen bromide to the C=C bond     -14.2                        -3.3
C=C(C)CC(C)OC(=O)CC(F)F + C -> C=C(C)CC + CCOC(=O)CC(F)F                                    exchange of groups with methane                  7.1                          3.9
C=C(C)CC(C)OC(=O)CC(F)F + ClCl -> C=C(C)C(Cl)C(C)OC(=O)CC(F)F + Cl                          chlorination of a saturated carbon               -28.5                        -28.0
C=CCC(=O)OC(C)C + BrBr -> CC(C)OC(=O)CC(Br)CBr                                              addition of bromine to the C=C bond              -30.2                        -18.1
C=CCC(=O)OC(C)C + C -> C=CCC(=O)OCC + CC                                                    exchange of groups with methane                  6.5                          5.3
C=CCC(=O)OC(C)C + Br -> CC(Br)CC(=O)OC(C)C                                                  addition of hydrogen bromide to the C=C bond     -20.0                        -8.8
C=CCC(=O)OC(C)C + O -> CC(O)CC(=O)OC(C)C                                                    addition of water to the C=C bond                -15.8                        -3.8
C=CCC(C)OC(=O)CBr + Cl -> CC(Cl)CC(C)OC(=O)CBr                                              addition of hydrogen chloride to the C=C bond    -18.5                        -7.2
C=CCC(C)OC(=O)CBr + O -> CC(O)CC(C)OC(=O)CBr                                                addition of water to the C=C bond                -12.1                        -1.0
C=CCC(C)OC(=O)CBr + Br -> CC(CCCBr)OC(=O)CBr                                                addition of hydrogen bromide to the C=C bond     -17.2                        -5.7
C=CCC(C)OC(=O)CBr + C -> C=C + CCC(C)OC(=O)CBr                                              exchange of groups with methane                  4.6                          3.7
C=CCCC(=O)OC(C)CS(C)=O + Cl -> CC(CS(C)=O)OC(=O)CCCCCl                                      addition of hydrogen chloride to the C=C bond    -15.6                        -3.9
C=CCCC(=O)OC(C)CS(C)=O + O -> CC(O)CCC(=O)OC(C)CS(C)=O                                      addition of water to the C=C bond                -12.5                        -1.0
C=CCCC(=O)OC(C)CS(C)=O + Cl -> CC(Cl)CCC(=O)OC(C)CS(C)=O                                    addition of hydrogen chloride to the C=C bond    -18.4                        -6.6
C=CCCC(=O)OC(C)CS(C)=O + ClCl -> C=CCCC(=O)OC(C)C(Cl)S(C)=O + Cl                            chlorination of a saturated carbon               -25.3                        -24.6
CC#CCC(C)OC(=O)CCN + O -> CC#CCC(C)O + NCCC(=O)O                                            hydrolysis of the C(=O)-O bond                   2.5                          0.4
CC#CCC(C)OC(=O)CCN + C -> C#CC + CCC(C)OC(=O)CCN                                            exchange of groups with methane                  5.4                          4.8
CC#CCC(C)OC(=O)CCN + ClCl -> CC(CC#CCCl)OC(=O)CCN + Cl                                      chlorination of a saturated carbon               -24.9                        -23.4
CC#CCC(C)OC(=O)CCN + C -> CC#CCC(C)OC(=O)CC + CN                                            exchange of groups with methane                  5.5                          2.7
CC#CCC(C)OC(=O)C[SiH3] + ClCl -> CC#CCC(C)OC(=O)C([SiH3])Cl + Cl                            chlorination of a saturated carbon               -22.4                        -22.0
CC#CCC(C)OC(=O)C[SiH3] + C -> CC#CCC(C)OC(C)=O + C[SiH3]                                    exchange of groups with methane                  1.8                          -0.6
CC#CCC(C)OC(=O)C[SiH3] + O -> CC#CCC(C)O + O=C(O)C[SiH3]                                    hydrolysis of the C(=O)-O bond                   4.2                          2.0
CC#CCC(C)OC(=O)C[SiH3] + ClCl -> CC#CCC(CCl)OC(=O)C[SiH3] + Cl                              chlorination of a saturated carbon               -26.9                        -26.4
CC(=O)CC(=O)OC(C)C[N+](=O)[O-] + C -> CCOC(=O)CC(C)=O + CC[N+](=O)[O-]                      exchange of groups with methane                  4.6                          1.2
CC(=O)CC(=O)OC(C)C[N+](=O)[O-] + [H][H] -> CC(O)CC(=O)OC(C)C[N+](=O)[O-]                    hydrogenation of the C=O bond                    -16.9                        -7.6
CC(=O)CC(=O)OC(C)C[N+](=O)[O-] + ClCl -> CC(C[N+](=O)[O-])OC(=O)CC(=O)CCl + Cl              chlorination of a saturated carbon               -25.7                        -24.6
CC(=O)CC(=O)OC(C)C[N+](=O)[O-] + O -> CC(C[N+](=O)[O-])OC(=O)CC(C)(O)O                      hydration of the carbonyl group                  -8.2                         4.1
CC(=O)CCC(=O)OC(C)Cc1cccs1 + CN -> CN=C(C)CCC(=O)OC(C)Cc1cccs1 + O                          imine formation with methylamine                 -0.1                         0.8
CC(=O)CCC(=O)OC(C)Cc1cccs1 + [H][H] -> CC(O)CCC(=O)OC(C)Cc1cccs1                            hydrogenation of the C=O bond                    -11.3                        -2.3
CC(=O)CCC(=O)OC(C)Cc1cccs1 + ClCl -> CC(=O)CCC(=O)OC(C)Cc1ccc(Cl)s1 + Cl                    chlorination of the aromatic ring                -24.7                        -24.4
CC(=O)CCC(=O)OC(C)Cc1cccs1 + O[N+](=O)[O-] -> CC(=O)CCC(=O)OC(C)Cc1ccc([N+](=O)[O-])s1 + O  nitration of the aromatic ring with nitric acid  -25.8                        -24.6
CC(=O)NCC(=O)OC(C)C + ClCl -> CC(=O)NCC(=O)OC(C)(C)Cl + Cl                                  chlorination of a saturated carbon               -28.3                        -27.2
CC(=O)NCC(=O)OC(C)C + O -> CC(=O)NCC(=O)O + CC(C)O                                          hydrolysis of the C(=O)-O bond                   5.1                          3.4
CC(=O)NCC(=O)OC(C)C + O -> CC(=O)O + CC(C)OC(=O)CN                                          hydrolysis of the C(=O)-N bond                   5.7                          4.1
CC(=O)NCC(=O)OC(C)C + C -> CC(=O)OC(C)C + CNC(C)=O                                          exchange of groups with methane                  4.4                          0.9